**Geometry, computed (isolated molecules, Å, at the energy minimum)**

26
C7H14N2O3
O 1.045 -0.781 -1.480
H 0.577 3.198 -1.266
N -0.821 -1.168 0.486
H -0.523 -2.912 1.670
H 1.503 0.855 0.475
C 0.750 2.741 -0.293
N 1.569 3.645 0.502
H 0.165 -1.405 2.309
O 0.575 -2.796 -2.300
H -2.724 -1.656 1.312
O -0.580 0.753 -1.814
C -2.089 -0.789 1.085
C 0.228 -1.885 -1.614
H 0.935 -2.211 0.940
H 2.314 1.399 -0.978
C -0.024 -1.971 1.399
H -2.625 -0.129 0.405
H -1.900 -0.252 2.013
C 0.458 0.455 -1.299
H -1.331 -2.913 -0.637
C 1.340 1.350 -0.485
H -1.796 -1.354 -1.341
H 1.735 3.261 1.423
C -1.027 -1.867 -0.766
H -0.227 2.653 0.180
H 2.475 3.778 0.073
SMILES: CN(C)CC(=O)OC(=O)CCN

20
C7H11NO
H -2.040 0.432 -0.351
O -3.063 -1.730 -0.929
H 3.362 1.280 0.963
H -0.620 -3.726 -0.876
H 1.383 -0.175 1.148
H 2.449 2.483 0.059
C -0.026 1.079 0.182
C -0.419 2.355 0.324
N -1.576 -3.430 -0.902
C -1.023 0.085 -0.199
H 2.065 2.172 1.752
H -1.451 2.629 0.157
C 2.370 1.704 0.817
H 0.266 3.141 0.603
H 0.184 -1.658 -0.244
H 1.742 0.150 -0.526
C -1.921 -2.118 -0.763
C -0.799 -1.224 -0.377
C 1.392 0.620 0.397
H -2.276 -4.066 -1.235
SMILES: C=C(/C=C/C(N)=O)CC

20
C7H11NO
C 0.823 0.319 -1.440
H 0.887 1.338 -1.047
H -3.120 0.967 0.463
C -1.629 0.922 1.983
H 1.241 -2.021 -0.019
C -2.103 0.628 0.600
C 0.253 -1.597 0.084
H -2.021 0.045 -1.378
H 0.230 0.068 1.724
C -1.468 0.076 -0.443
H -0.078 0.803 3.264
H -0.461 -2.130 0.698
O -2.400 1.436 2.777
H 2.747 -0.314 -0.669
H 2.178 -1.261 -2.043
N -0.334 0.662 2.304
C -0.094 -0.464 -0.536
C 2.216 -0.259 -1.619
H 0.331 0.415 -2.412
H 2.800 0.368 -2.290
SMILES: C=C(/C=C\C(N)=O)CC